Proton affinities (computed, isolated molecules, 298.15 K, from a machine-learned potential, ±0.4 kcal/mol)

**CC(N=[N+]=[N-])N(C)C**

ion formed: atom; proton affinity (kcal/mol)
CC(N=[N+]=[N-])[NH+](C)C: N; 221.9

**CC#CC=C(C)O**

CC#CC=C(C)[OH2+]: O; 182.8

**N#CCC(=O)C(=O)C#N**

N#CC(=O)C(=O)CC#[NH+]: N; 178.4
N#CCC(=O)C(=O)C#[NH+]: N; 170.5
N#CCC(=[OH+])C(=O)C#N: O; 160.3
N#CCC(=O)C(=[OH+])C#N: O; 157.0

**SC=CCCl**

[SH2+]C=CCCl: S; 184.4